Calculated reaction enthalpies from bond strengths (isolated molecules, 298.15 K, bond dissociation enthalpies in kJ/mol, machine-learned potential, ±2 kJ/mol)

CC(=O)NC1CC(C(C)=O)CO1 + O (water) → CC(=O)C1COC(O)C1 + CC(N)=O (acetamide); broken C-N in CC(=O)NC1CC(C(C)=O)CO1 405, O-H in O (water) 496; formed C-O in CC(=O)C1COC(O)C1 417, N-H in CC(N)=O (acetamide) 467; ΔH 901 - 884 = 17 kJ/mol

CC(=O)NC1CC(Cl)CO1 + N (ammonia) → NC1CC(Cl)CO1 + CC(N)=O (acetamide); broken C-N in CC(=O)NC1CC(Cl)CO1 397, N-H in N (ammonia) 449; formed C-N in NC1CC(Cl)CO1 370, N-H in CC(N)=O (acetamide) 467; ΔH 846 - 837 = 9 kJ/mol